Distorted molecules, computed positions (Å) and forces (eV/Å, ±0.009). Atoms in the order of the SMILES, hydrogens last

N[C@H](CC(=O)O)[C@@H]1CO1:

Energy above the relaxed shape: 0.320 eV

18
positions, forces
N -0.733 -0.771 1.186 0.606 -0.193 -0.326
C 0.566 -0.534 0.488 0.419 -1.465 2.833
C 1.032 0.867 0.721 -0.170 0.933 -0.172
C 0.107 1.950 0.184 -2.125 0.852 -0.527
O 0.468 2.943 -0.394 0.187 -0.676 0.424
O -1.277 1.753 0.395 2.601 0.108 -0.123
C 0.456 -0.871 -0.909 -0.269 -0.309 -3.010
C -0.788 -0.751 -1.683 0.024 0.502 -1.430
O -0.322 -2.029 -1.281 0.211 -0.127 0.650
H -0.566 -0.911 2.175 0.047 0.076 -0.035
H -1.082 -1.656 0.830 -0.183 0.052 0.027
H 1.364 -1.218 0.920 -0.752 0.646 -0.359
H 1.136 1.051 1.786 0.089 -0.038 0.182
H 1.997 1.018 0.255 0.195 0.126 -0.024
H -1.294 0.863 0.797 -0.638 -0.300 0.154
H 1.365 -0.779 -1.517 -0.191 -0.028 0.490
H -0.713 -0.589 -2.793 -0.121 -0.005 1.297
H -1.690 -0.382 -1.206 0.070 -0.156 -0.050

CC(C)[C@H]1CC[C@H](CC#N)C1=O:

Energy above the relaxed shape: 3.161 eV

27
positions, forces
C -2.879 -0.307 1.318 0.020 -0.030 0.012
C -1.421 -0.749 1.290 -0.002 -0.038 -0.003
C -0.661 -0.190 2.487 0.029 0.016 0.009
C -0.768 -0.379 -0.042 -0.007 0.014 0.013
C -0.611 1.104 -0.397 0.027 -0.042 0.008
C 0.530 1.118 -1.422 0.013 0.045 -0.056
C 1.527 0.116 -0.847 -0.524 -0.099 0.484
C 2.526 -0.509 -1.812 -7.565 -8.451 4.672
C 3.289 0.330 -2.290 15.941 18.086 -9.960
N 4.120 1.312 -2.809 -7.355 -8.654 4.590
C 0.640 -0.938 -0.196 -0.093 -0.019 0.043
O 1.003 -2.044 0.121 0.027 -0.007 -0.009
H -3.359 -0.628 2.242 -0.002 0.008 -0.006
H -2.958 0.779 1.262 -0.003 0.020 -0.001
H -3.436 -0.731 0.482 -0.011 0.005 -0.006
H -1.384 -1.840 1.352 -0.001 0.028 -0.002
H -0.709 0.900 2.519 0.000 -0.004 -0.005
H -1.096 -0.561 3.414 -0.007 -0.005 0.006
H 0.388 -0.488 2.474 -0.011 0.000 -0.005
H -1.344 -0.859 -0.844 0.002 -0.007 -0.007
H -1.527 1.544 -0.784 0.005 0.004 -0.012
H -0.315 1.674 0.485 0.002 0.007 -0.002
H 0.166 0.756 -2.387 0.000 0.004 -0.008
H 0.961 2.104 -1.576 0.003 -0.018 -0.004
H 2.074 0.594 -0.026 0.049 -0.014 -0.054
H 3.108 -1.273 -1.299 -0.193 -0.447 0.252
H 1.997 -0.998 -2.631 -0.343 -0.398 0.050